Calculated conformers (gas phase, atoms numbered as in the SMILES, hydrogens last, machine-learned potential, ±0.4 kJ/mol)

N#CC/C=C\[C@H]1C[C@@H]1C1CCC1

conformer	shape	relative energy (kJ/mol)
1	C2-C3-C4-C5 -120°; C4-C5-C6-C7 151°; C7-C8-C9-C10 -160°	0.0
2	C2-C3-C4-C5 105°; C4-C5-C6-C7 -127°; C7-C8-C9-C10 -165°	1.5
3	C2-C3-C4-C5 -116°; C4-C5-C6-C7 54°; C7-C8-C9-C10 92°	5.4
4	C2-C3-C4-C5 116°; C4-C5-C6-C7 62°; C7-C8-C9-C10 -162°	7.3

C[C@]1(B(O)O)C[C@H](Cl)[C@@H](C(=O)OCS(C)(=O)=O)CC1(S)S

conformer	shape	relative energy (kJ/mol)
1	C1-C2-B3-O4 -175°; C2-B3-O4-H25 179°; C2-B3-O5-H26 6°; C7-C9-C10-O11 -147°; C9-C10-O12-C13 171°; C1 on C2 equatorial; B3 on C2 axial; Cl8 on C7 equatorial; C10 on C9 equatorial; S20 on C19 axial; S21 on C19 equatorial	0.0
2	C1-C2-B3-O4 27°; C2-B3-O4-H25 7°; C2-B3-O5-H26 180°; C7-C9-C10-O11 -145°; C9-C10-O12-C13 171°; C1 on C2 equatorial; B3 on C2 axial; Cl8 on C7 equatorial; C10 on C9 equatorial; S20 on C19 axial; S21 on C19 equatorial	0.9
3	C1-C2-B3-O4 -1°; C2-B3-O4-H25 -179°; C2-B3-O5-H26 -179°; C7-C9-C10-O11 48°; C9-C10-O12-C13 -178°; C1 on C2 equatorial; B3 on C2 axial; Cl8 on C7 equatorial; C10 on C9 equatorial; S20 on C19 axial; S21 on C19 equatorial	17.0
4	C1-C2-B3-O4 -41°; C2-B3-O4-H25 -176°; C2-B3-O5-H26 179°; C7-C9-C10-O11 44°; C9-C10-O12-C13 -176°; C1 on C2 equatorial; B3 on C2 axial; Cl8 on C7 equatorial; C10 on C9 equatorial; S20 on C19 axial; S21 on C19 equatorial	24.7
5	C1-C2-B3-O4 -143°; C2-B3-O4-H25 -179°; C2-B3-O5-H26 179°; C7-C9-C10-O11 -8°; C9-C10-O12-C13 170°; C1 on C2 axial; B3 on C2 equatorial; Cl8 on C7 axial; C10 on C9 axial; S20 on C19 axial; S21 on C19 equatorial	25.9